Molecules in contact, calculated (isolated molecules, best geometry found, against the relaxed molecules far apart, from a machine-learned potential, ±0.1 kcal/mol)

pair                                        binding energy (kcal/mol)
O=[N+]([O-])/C=C/S with C=O (formaldehyde)  5.6